Conformers of COC(=O)c1cc(S(C)(=O)=O)oc1C(F)(F)F (calculated, isolated molecules, atoms numbered as in the SMILES, hydrogens last, from a machine-learned potential, ±0.4 kJ/mol)

conformer  shape                                                                       relative energy (kJ/mol)
1          C1-O2-C3-O4 1°; O2-C3-C5-C6 -174°; C6-C7-S8-C9 -115°; O12-C13-C14-F15 116°  0.00
2          C1-O2-C3-O4 0°; O2-C3-C5-C6 1°; C6-C7-S8-C9 -114°; O12-C13-C14-F15 -1°      1.13